# Computed bond strengths (isolated molecules, 298.15 K, some bonds left out, machine-learned potential, ±2 kJ/mol)

## C=CN1CCOC(C#N)C1

bond	radicals formed	bond dissociation enthalpy (kJ/mol)
C-N	[CH]=C (vinyl radical) + N#CC1C[N]CCO1	407
C-C	C=CN1C[CH]OCC1 + [C]#N	479
C-H	[CH]=CN1CCOC(C#N)C1 + [H] (hydrogen atom)	472
C-H	C=[C]N1CCOC(C#N)C1 + [H] (hydrogen atom)	452
C-H	C=CN1[CH]COC(C#N)C1 + [H] (hydrogen atom)	388
C-H	C=CN1C[CH]OC(C#N)C1 + [H] (hydrogen atom)	413
C-H	C=CN1CCO[C](C#N)C1 + [H] (hydrogen atom)	372
C-H	C=CN1[CH]C(C#N)OCC1 + [H] (hydrogen atom)	383

## NNC1(N)CNCC1Br

bond	radicals formed	bond dissociation enthalpy (kJ/mol)
N-N	[NH2] (amino radical) + [NH]C1(N)CNCC1Br	282
C-Br	NNC1(N)[CH]CNC1 + [Br] (bromine atom)	302
N-H	[NH]NC1(N)CNCC1Br + [H] (hydrogen atom)	350
N-H	N[N]C1(N)CNCC1Br + [H] (hydrogen atom)	336
N-H	[NH]C1(NN)CNCC1Br + [H] (hydrogen atom)	427
C-H	NNC1(N)[CH]NCC1Br + [H] (hydrogen atom)	390
N-H	NNC1(N)C[N]CC1Br + [H] (hydrogen atom)	393
C-H	NNC1(N)CNC[C]1Br + [H] (hydrogen atom)	407

## C=Cc1cnc(N(C)C)nc1

bond	radicals formed	bond dissociation enthalpy (kJ/mol)
C-C	[CH]=C (vinyl radical) + CN(C)c1nc[c]cn1	497
C-N	C=Cc1cn[c]nc1 + C[N]C	433
C-N	C=Cc1cnc([N]C)nc1 + [CH3] (methyl radical)	341
C-H	[CH]=Cc1cnc(N(C)C)nc1 + [H] (hydrogen atom)	465
C-H	C=[C]c1cnc(N(C)C)nc1 + [H] (hydrogen atom)	434
C-H	C=Cc1[c]nc(N(C)C)nc1 + [H] (hydrogen atom)	438
C-H	[CH2]N(C)c1ncc(C=C)cn1 + [H] (hydrogen atom)	380

## CC(F)CCC(N)=O

bond	radicals formed	bond dissociation enthalpy (kJ/mol)
C-C	[CH3] (methyl radical) + NC(=O)CC[CH]F	390
C-F	C[CH]CCC(N)=O + [F] (fluorine atom)	489
C-C	C[CH]F + [CH2]CC(N)=O	388
C-C	[CH2]C(C)F + [CH2]C(N)=O	372
C-C	[CH2]CC(C)F + N[C]=O	371
C-N	CC(F)CC[C]=O + [NH2] (amino radical)	416
C-H	[CH2]C(F)CCC(N)=O + [H] (hydrogen atom)	433
C-H	C[C](F)CCC(N)=O + [H] (hydrogen atom)	414
C-H	CC(F)[CH]CC(N)=O + [H] (hydrogen atom)	421
C-H	CC(F)C[CH]C(N)=O + [H] (hydrogen atom)	398
N-H	CC(F)CCC([NH])=O + [H] (hydrogen atom)	470

## O=C(NC=NC1CCCCCC1)C(F)(F)c1nnon1

bond	radicals formed	bond dissociation enthalpy (kJ/mol)
C-N	O=[C]C(F)(F)c1nnon1 + [NH]C=NC1CCCCCC1	396
C-N	[NH]C(=O)C(F)(F)c1nnon1 + [CH]=NC1CCCCCC1	449
C-N	[N]=CNC(=O)C(F)(F)c1nnon1 + [CH]1CCCCCC1	339
C-C	O=[C]NC=NC1CCCCCC1 + F[C](F)c1nnon1	338
C-F	O=C(NC=NC1CCCCCC1)[C](F)c1nnon1 + [F] (fluorine atom)	432
C-C	O=C(NC=NC1CCCCCC1)[C](F)F + [c]1nnon1	444
N-H	O=C([N]C=NC1CCCCCC1)C(F)(F)c1nnon1 + [H] (hydrogen atom)	449
C-H	O=C(N[C]=NC1CCCCCC1)C(F)(F)c1nnon1 + [H] (hydrogen atom)	431
C-H	O=C(NC=N[C]1CCCCCC1)C(F)(F)c1nnon1 + [H] (hydrogen atom)	336
C-H	O=C(NC=NC1[CH]CCCCC1)C(F)(F)c1nnon1 + [H] (hydrogen atom)	405
C-H	O=C(NC=NC1C[CH]CCCC1)C(F)(F)c1nnon1 + [H] (hydrogen atom)	403
C-H	O=C(NC=NC1CC[CH]CCC1)C(F)(F)c1nnon1 + [H] (hydrogen atom)	401

## CCC=NO

bond	radicals formed	bond dissociation enthalpy (kJ/mol)
C-C	[CH3] (methyl radical) + [CH2]C=NO	315
C-C	[CH2]C (ethyl radical) + [CH]=NO	404
N-O	CCC=[N] + [OH] (hydroxyl radical)	257
C-H	[CH2]CC=NO + [H] (hydrogen atom)	426
C-H	C[CH]C=NO + [H] (hydrogen atom)	354
C-H	CC[C]=NO + [H] (hydrogen atom)	434
O-H	CCC=N[O] + [H] (hydrogen atom)	353

## C=C(C=CC(C)=O)c1ccc(N)cc1

bond	radicals formed	bond dissociation enthalpy (kJ/mol)
C-C	C=[C]c1ccc(N)cc1 + [CH]=CC(C)=O	450
C-C	[CH]=CC(=C)c1ccc(N)cc1 + C[C]=O (acetyl radical)	408
C-C	C=C(C=C[C]=O)c1ccc(N)cc1 + [CH3] (methyl radical)	354
C-C	C=[C]C=CC(C)=O + Nc1cc[c]cc1	434
C-N	C=C(C=CC(C)=O)c1cc[c]cc1 + [NH2] (amino radical)	437
C-H	[CH]=C(C=CC(C)=O)c1ccc(N)cc1 + [H] (hydrogen atom)	471
C-H	C=C([C]=CC(C)=O)c1ccc(N)cc1 + [H] (hydrogen atom)	421
C-H	C=C(C=[C]C(C)=O)c1ccc(N)cc1 + [H] (hydrogen atom)	455
C-H	[CH2]C(=O)C=CC(=C)c1ccc(N)cc1 + [H] (hydrogen atom)	401
C-H	C=C(C=CC(C)=O)c1[c]cc(N)cc1 + [H] (hydrogen atom)	470
C-H	C=C(C=CC(C)=O)c1c[c]c(N)cc1 + [H] (hydrogen atom)	473
N-H	C=C(C=CC(C)=O)c1ccc([NH])cc1 + [H] (hydrogen atom)	380